## Calculated bond strengths (gas phase, 298.15 K, ±2 kJ/mol)

### C#Cc1cscc1[N+](=O)[O-]

bond	radicals formed	bond dissociation enthalpy (kJ/mol)
C-C	[C]#C + O=[N+]([O-])c1[c]csc1	590.7
C-H	[C]#Cc1cscc1[N+](=O)[O-] + hydrogen atom, [H]	553.2
C-H	C#Cc1cs[c]c1[N+](=O)[O-] + hydrogen atom, [H]	504.7
C-H	C#Cc1[c]scc1[N+](=O)[O-] + hydrogen atom, [H]	499.4
C-N	C#Cc1[c]csc1 + O=[N+][O-]	301.1

### NC1NC(=O)C1C1CCC1

bond	radicals formed	bond dissociation enthalpy (kJ/mol)
N-H	NC1[N]C(=O)C1C1CCC1 + hydrogen atom, [H]	453.4
N-H	[NH]C1NC(=O)C1C1CCC1 + hydrogen atom, [H]	425.8
C-H	NC1NC(=O)C1C1[CH]CC1 + hydrogen atom, [H]	421.6
C-H	NC1NC(=O)C1C1C[CH]C1 + hydrogen atom, [H]	419.8
C-H	NC1NC(=O)C1[C]1CCC1 + hydrogen atom, [H]	410.0
C-H	N[C]1NC(=O)C1C1CCC1 + hydrogen atom, [H]	404.1
C-H	NC1NC(=O)[C]1C1CCC1 + hydrogen atom, [H]	403.5
C-C	NC1[CH]C(=O)N1 + [CH]1CCC1	387.0
C-N	amino radical, [NH2] + O=C1N[CH]C1C1CCC1	376.6